Molecules in contact (computed, isolated molecules, best geometry found, against the relaxed molecules far apart, from a machine-learned potential, ±0.4 kJ/mol):

pair                     binding energy (kJ/mol)  closest contact
Nc1ccccc1 with S=C=S     13.3                     N···S 3.57 Å
O=CC=C=CF with c1ccsc1   17.8                     H···H 3.15 Å
CC[C@@H](C)Br with NC=O  27.9                     H···O 2.31 Å